Computed isomers (isolated molecules, 298.15 K, from a machine-learned potential, ±0.3 kcal/mol):

**C4H6O3S**

isomer: ΔH relative to the lowest isomer listed (kcal/mol)
C[S@](=O)/C=C\C(=O)O: 2.4
C[S@](=O)/C=C/C(=O)O: 0.0

**C14H29N5O3S**

CCO[C@]1(S)CN[C@H](NC(=O)NCN2CCC[C@H](COC)C2)N1: 0.0
CCO[C@]1(S)CN[C@@H](NC(=O)NCN2CCC[C@H](COC)C2)N1: 4.7
CCO[C@]1(S)CN[C@@H](NC(=O)NCN2CCC[C@@H](COC)C2)N1: 5.1
CCO[C@]1(S)CN[C@H](NC(=O)NCN2CCC[C@@H](COC)C2)N1: 4.2